## Deprotonation enthalpies of Nc1cc(C=O)on1 (computed, gas phase, 298.15 K, machine-learned potential, ±0.02 eV)

ion formed: atom | deprotonation enthalpy (eV)
[NH-]c1cc(C=O)on1: N | 15.344